## Computed conformers (gas phase, atoms numbered as in the SMILES, hydrogens last, ±0.4 kJ/mol)

### Cc1noc(C(C)C)c1CO

conformer	shape	relative energy (kJ/mol)
1	O4-C5-C6-C7 63°; C5-C9-C10-O11 111°; C9-C10-O11-H24 -53°	0.00
2	O4-C5-C6-C7 64°; C5-C9-C10-O11 108°; C9-C10-O11-H24 173°	3.74
3	O4-C5-C6-C7 124°; C5-C9-C10-O11 107°; C9-C10-O11-H24 -50°	3.76
4	O4-C5-C6-C7 -126°; C5-C9-C10-O11 -83°; C9-C10-O11-H24 -43°	6.94
5	O4-C5-C6-C7 -122°; C5-C9-C10-O11 -102°; C9-C10-O11-H24 -174°	8.00

### C=C/C=C/C(F)(F)F

conformer	shape	relative energy (kJ/mol)
1	C1-C2-C3-C4 -180°; C3-C4-C5-F6 0°	0.00
2	C1-C2-C3-C4 -36°; C3-C4-C5-F6 -2°	12.01

### COC(CB(O)O)OC

conformer	shape	relative energy (kJ/mol)
1	C1-O2-C3-C4 171°; O2-C3-C4-B5 175°; C3-C4-B5-O6 161°; C4-B5-O6-H16 178°; C4-B5-O7-H17 -1°; hydrogen bond O7-H···O8 1.94 Å	0.00
2	C1-O2-C3-C4 -170°; O2-C3-C4-B5 66°; C3-C4-B5-O6 -141°; C4-B5-O6-H16 -179°; C4-B5-O7-H17 180°	24.70
3	C1-O2-C3-C4 173°; O2-C3-C4-B5 176°; C3-C4-B5-O6 65°; C4-B5-O6-H16 -176°; C4-B5-O7-H17 179°	25.19
4	C1-O2-C3-C4 -172°; O2-C3-C4-B5 60°; C3-C4-B5-O6 -135°; C4-B5-O6-H16 -179°; C4-B5-O7-H17 -179°	30.38
5	C1-O2-C3-C4 -59°; O2-C3-C4-B5 -156°; C3-C4-B5-O6 38°; C4-B5-O6-H16 178°; C4-B5-O7-H17 -176°	44.63

### CC[C@H](C=O)CCCO

conformer	shape	relative energy (kJ/mol)
1	C1-C2-C3-C4 -168°; C2-C3-C4-O5 -139°; C2-C3-C6-C7 45°; C3-C6-C7-C8 64°; C6-C7-C8-O9 61°; hydrogen bond O9-H···O5 1.98 Å	0.00
2	C1-C2-C3-C4 -163°; C2-C3-C4-O5 -99°; C2-C3-C6-C7 -159°; C3-C6-C7-C8 -60°; C6-C7-C8-O9 74°	6.01
3	C1-C2-C3-C4 -173°; C2-C3-C4-O5 -162°; C2-C3-C6-C7 52°; C3-C6-C7-C8 63°; C6-C7-C8-O9 -76°	7.31
4	C1-C2-C3-C4 -166°; C2-C3-C4-O5 -116°; C2-C3-C6-C7 -169°; C3-C6-C7-C8 -176°; C6-C7-C8-O9 60°	7.61
5	C1-C2-C3-C4 70°; C2-C3-C4-O5 -127°; C2-C3-C6-C7 -59°; C3-C6-C7-C8 -176°; C6-C7-C8-O9 -180°	9.11